# Electron affinities of radicals (computed, gas phase, 298.15 K, machine-learned potential, ±2 kJ/mol)

radical	anion	electron affinity (kJ/mol)
CS(=O)(=O)N1CCC(C[NH])CC1	CS(=O)(=O)N1CCC(C[NH-])CC1	128
[CH2]S(=O)(=O)N1CCC(CN)CC1	[CH2-]S(=O)(=O)N1CCC(CN)CC1	210
[CH2]S(=O)(=O)N1CCCCC1	[CH2-]S(=O)(=O)N1CCCCC1	211
[CH2]S(=O)(=O)N1CCC(C2CC2)CC1	[CH2-]S(=O)(=O)N1CCC(C2CC2)CC1	213
[CH2]S(=O)(=O)N1CCC(O)CC1	[CH2-]S(=O)(=O)N1CCC(O)CC1	223
CS(=O)(=O)N1CCC([O])CC1	CS(=O)(=O)N1CCC([O-])CC1	247